Electron affinities of radicals (computed, isolated molecules, 298.15 K, ±1.9 kJ/mol)

radical	anion	electron affinity (kJ/mol)
COCN=CCC[NH]	COCN=CCC[NH-]	102
COCN=CC[NH]	COCN=CC[NH-]	112
COCN=C[CH]C(N)=O	COCN=C[CH-]C(N)=O	233
COCN=C[CH]C#N	COCN=C[CH-]C#N	237
COCN=CCC([NH])=O	COCN=CCC([NH-])=O	305